# Reaction enthalpies from bond strengths (computed, gas phase, 298.15 K, bond dissociation enthalpies in kJ/mol, ±2 kJ/mol)

O=C1NCC1c1ccc([N+](=O)[O-])cc1 + hydrogen chloride, Cl → O=C1NCC1c1ccc(Cl)cc1 + O=[NH+][O-]
Broken: C-N in O=C1NCC1c1ccc([N+](=O)[O-])cc1 309.0, Cl-H in hydrogen chloride, Cl 431.1
Formed: C-Cl in O=C1NCC1c1ccc(Cl)cc1 406.2, N-H in O=[NH+][O-] 294.5
ΔH = 740.1 - 700.7 = 39.4 kJ/mol

O=C1NCC1c1ccccc1 + chlorine, ClCl → hydrogen chloride, Cl + O=C1NC(Cl)C1c1ccccc1
Broken: H-C in O=C1NCC1c1ccccc1 410.5, Cl-Cl in chlorine, ClCl 242.0
Formed: H-Cl in hydrogen chloride, Cl 431.1, C-Cl in O=C1NC(Cl)C1c1ccccc1 353.4
ΔH = 652.5 - 784.5 = -132.0 kJ/mol